## Calculated geometry (gas phase, Å, at the energy minimum)

23
C6H14N2O
H -1.1859 1.8372 -0.6025
C 0.7793 -0.3518 -2.1680
H 0.0130 1.9155 1.2863
C -0.5492 -1.4358 1.8863
C 0.9894 0.4152 0.0746
C -0.9018 0.0319 1.7571
H -1.2576 1.2518 -2.2634
H 1.7651 1.1451 -0.2077
H 0.1359 2.2117 -1.7260
H 1.5739 0.3210 -2.5234
H -1.6926 0.1571 1.0179
H 0.0886 -0.5309 -2.9903
C -0.5917 1.4432 -1.4239
H -1.2725 0.3611 2.7250
H 1.2373 -1.2987 -1.8842
H -0.3776 -3.0982 0.7437
N 0.0593 0.2033 -1.0327
N -0.7438 -2.1627 0.7506
H 1.4967 -0.5347 0.2523
H 1.0587 0.8209 2.1618
C 0.3168 0.8708 1.3641
O -0.1277 -1.9195 2.9209
H -0.8136 -1.6535 -0.1187
SMILES: CN(C)CCCC(N)=O